# Calculated tautomers (isolated molecules, 298.15 K, ±2 kJ/mol)

tautomer A	tautomer B	ΔH (A to B) (kJ/mol)	ΔG (A to B) (kJ/mol)	B at equilibrium (%)
CC(=O)N=CC1=CCC(=N)C=C1	CC(=O)N=Cc1ccc(N)cc1	-113.8	-112.2	>99
C=C(O)N=CC1=CCC(=N)C=C1	CC(=O)N=Cc1ccc(N)cc1	-174.1	-175.5	>99
CC(O)=NC=C1C=CC(=N)C=C1	CC(=O)N=Cc1ccc(N)cc1	-94.2	-95.1	>99
C=C(O)NC=C1C=CC(=N)C=C1	CC(=O)N=Cc1ccc(N)cc1	-147.4	-149.2	>99
C=C(O)Oc1cc(C(C)=O)on1	CC(=O)Oc1cc(C(C)=O)on1	-96.0	-99.9	>99
C=C(O)Oc1cc(C(=C)O)on1	CC(=O)Oc1cc(C(C)=O)on1	-145.2	-151.0	>99
C=C(O)c1cc(OC(C)=O)no1	CC(=O)Oc1cc(C(C)=O)on1	-43.0	-45.1	>99
N=c1cc(Cc2ccccc2)cc[nH]1	Nc1cc(Cc2ccccc2)ccn1	-54.5	-54.4	>99
C=CC=C(O)OO	C=CCC(=O)OO	-89.4	-87.8	>99
S=C1CSC=C1c1ccccc1	Sc1cscc1-c1ccccc1	-40.0	-40.6	>99
CC=C1N=c2ccc(C(C)C)cc2=N1	C=Cc1nc2ccc(C(C)C)cc2[nH]1	-86.6	-86.5	>99
C=Cc1nc2cc(C(C)C)ccc2[nH]1	C=Cc1nc2ccc(C(C)C)cc2[nH]1	-0.6	-0.8	58
SCC=C1C=C(S)C=CC1	SCCc1cccc(S)c1	-120.8	-118.7	>99
S=C1C=CCC(=CCS)C1	SCCc1cccc(S)c1	-123.3	-124.3	>99
SCC=C1C=CC=C(S)C1	SCCc1cccc(S)c1	-119.5	-118.1	>99
S=C1C=C(CCS)C=CC1	SCCc1cccc(S)c1	-101.0	-100.6	>99
COC(O)=CC(O)S	COC(=O)CC(O)S	-101.2	-102.3	>99
NC(=O)C1C=CC(=C2CCC2)C=C1	NC(=O)c1ccc(C2CCC2)cc1	-111.6	-108.3	>99
N=C(O)C1C=CC(=C2CCC2)C=C1	NC(=O)c1ccc(C2CCC2)cc1	-165.3	-163.2	>99
NC(O)=c1ccc(=C2CCC2)cc1	NC(=O)c1ccc(C2CCC2)cc1	-159.4	-156.6	>99
N=C(O)c1ccc(C2CCC2)cc1	NC(=O)c1ccc(C2CCC2)cc1	-47.2	-48.2	>99
OC(O)=C1CCN(Br)C1	O=C(O)C1CCN(Br)C1	-103.5	-102.8	>99
N=C(CN)C(O)NCF	NCC(N)C(=O)NCF	-81.7	-82.6	>99
N=CC(N)C(O)NCF	NCC(N)C(=O)NCF	-86.1	-86.3	>99
NCC(N)C(O)=NCF	NCC(N)C(=O)NCF	-62.7	-63.1	>99
NC=C(N)C(O)NCF	NCC(N)C(=O)NCF	-92.5	-90.7	>99
CC(C)C=CC=C(O)CC(F)(F)F	CC(C)CC=CC(=O)CC(F)(F)F	-27.3	-26.5	>99
CC(C)CC=CC(O)=CC(F)(F)F	CC(C)CC=CC(=O)CC(F)(F)F	-30.3	-30.6	>99
CC(C)C=CCC(O)=CC(F)(F)F	CC(C)CC=CC(=O)CC(F)(F)F	-41.2	-40.8	>99
CC(C)C=CCC(=O)CC(F)(F)F	CC(C)CC=CC(=O)CC(F)(F)F	-8.6	-7.7	96